Reaction enthalpies from bond strengths (calculated, gas phase, 298.15 K, bond dissociation enthalpies in kJ/mol, ±2 kJ/mol):

CC(=O)N=Cc1ccc(C)cc1 + CCl → C + CC(=O)N=Cc1ccc(CCl)cc1; broken H-C in CC(=O)N=Cc1ccc(C)cc1 369.4, C-Cl in CCl 349.7; formed H-C in C 438.0, C-Cl in CC(=O)N=Cc1ccc(CCl)cc1 291.5; ΔH 719.1 - 729.5 = -10.4 kJ/mol

CC(=O)OCCCCC#N + CCl → COC(C)=O + N#CCCCCCl; broken O-C in CC(=O)OCCCCC#N 374.5, C-Cl in CCl 349.7; formed O-C in COC(C)=O 364.8, C-Cl in N#CCCCCCl 355.6; ΔH 724.2 - 720.4 = 3.8 kJ/mol

N#Cc1cc(Br)no1 + OO → Oc1cc(Br)no1 + N#CO; broken C-C in N#Cc1cc(Br)no1 556.4, O-O in OO 209.5; formed C-O in Oc1cc(Br)no1 498.2, C-O in N#CO 491.9; ΔH 765.9 - 990.1 = -224.2 kJ/mol